# Computed conformers (gas phase, atoms numbered as in the SMILES, hydrogens last, ±0.1 kcal/mol)

## CC(C)[C@@H]1CCC[C@H](N(C)C)N1

conformer: shape | relative energy (kcal/mol)
1: C1-C2-C4-C5 -58°; C7-C8-N9-C10 -53°; C2 on C4 equatorial; N9 on C8 equatorial | 0.00
2: C1-C2-C4-C5 -171°; C7-C8-N9-C10 74°; C2 on C4 equatorial; N9 on C8 equatorial | 0.13
3: C1-C2-C4-C5 -60°; C7-C8-N9-C10 -65°; C2 on C4 equatorial; N9 on C8 equatorial | 0.80
4: C1-C2-C4-C5 -53°; C7-C8-N9-C10 172°; C2 on C4 equatorial; N9 on C8 equatorial | 0.82
5: C1-C2-C4-C5 -174°; C7-C8-N9-C10 -66°; C2 on C4 equatorial; N9 on C8 equatorial | 0.88

## CC(C)[C@@H]1CCC[C@@H](O)N1

1: C1-C2-C4-C5 -52°; C7-C8-O9-H26 167° | 0.00
2: C1-C2-C4-C5 -162°; C7-C8-O9-H26 167° | 0.34
3: C1-C2-C4-C5 -178°; C7-C8-O9-H26 70°; C2 on C4 axial; O9 on C8 equatorial | 1.18
4: C1-C2-C4-C5 -179°; C7-C8-O9-H26 84° | 1.82
5: C1-C2-C4-C5 51°; C7-C8-O9-H26 174°; C2 on C4 axial; O9 on C8 equatorial | 2.14

## CC(C)[C@@H]1CCC[C@H](O)N1

1: C1-C2-C4-C5 62°; C7-C8-O9-H26 -67°; C2 on C4 equatorial; O9 on C8 equatorial | 0.00
2: C1-C2-C4-C5 -54°; C7-C8-O9-H26 -173°; C2 on C4 equatorial; O9 on C8 equatorial | 0.32

## CC(C)[C@@H]1CCC[C@@H](S)N1

1: C1-C2-C4-C5 180°; C7-C8-S9-H26 178°; C2 on C4 axial; S9 on C8 equatorial | 0.00
2: C1-C2-C4-C5 -59°; C7-C8-S9-H26 -33°; C2 on C4 axial; S9 on C8 equatorial | 1.28
3: C1-C2-C4-C5 -56°; C7-C8-S9-H26 44°; C2 on C4 axial; S9 on C8 equatorial | 1.42
4: C1-C2-C4-C5 -60°; C7-C8-S9-H26 55° | 2.30
5: C1-C2-C4-C5 -163°; C7-C8-S9-H26 -179°; C2 on C4 axial; S9 on C8 equatorial | 3.14

## CC(C)[C@@H]1CCC[C@H]([N+](=O)[O-])N1

1: C1-C2-C4-C5 178°; C7-C8-N9-O10 16°; C2 on C4 equatorial; N9 on C8 equatorial | 0.00
2: C1-C2-C4-C5 61°; C7-C8-N9-O10 -167°; C2 on C4 equatorial; N9 on C8 equatorial | 0.16
3: C1-C2-C4-C5 51°; C7-C8-N9-O10 -142° | 2.23
4: C1-C2-C4-C5 -61°; C7-C8-N9-O10 177° | 2.47
5: C1-C2-C4-C5 -175°; C7-C8-N9-O10 -141° | 2.61

## CC(C)[C@@H]1CCCCN1

1: C1-C2-C4-C5 -179°; C2 on C4 equatorial | 0.00
2: C1-C2-C4-C5 -51°; C2 on C4 equatorial | 0.71
3: C1-C2-C4-C5 -174° | 5.72
4: C1-C2-C4-C5 58° | 6.12
5: C1-C2-C4-C5 -164° | 6.71